Reaction enthalpies from bond strengths, computed (isolated molecules, 298.15 K, bond dissociation enthalpies in kJ/mol, ±2 kJ/mol):

O=C(NCCl)NCCO + BrBr → O=C(NBr)NCCO + ClCBr: ΔH 82.8 kJ/mol
  broken: N-C in O=C(NCCl)NCCO 380.7, Br-Br in BrBr 192.5
  formed: N-Br in O=C(NBr)NCCO 219.9, C-Br in ClCBr 270.5